# Conformers (computed, isolated molecules, atoms numbered as in the SMILES, hydrogens last, machine-learned potential, ±0.004 eV)

## C#CCOC(=O)OCS

conformer: shape | ΔE (eV)
1: C2-C3-O4-C5 -80°; C3-O4-C5-O6 -4°; O4-C5-O7-C8 -179°; C5-O7-C8-S9 77°; O7-C8-S9-H15 -79° | 0.000
2: C2-C3-O4-C5 179°; C3-O4-C5-O6 0°; O4-C5-O7-C8 178°; C5-O7-C8-S9 -77°; O7-C8-S9-H15 81° | 0.007
3: C2-C3-O4-C5 -82°; C3-O4-C5-O6 -4°; O4-C5-O7-C8 179°; C5-O7-C8-S9 -177°; O7-C8-S9-H15 -75° | 0.103
4: C2-C3-O4-C5 -81°; C3-O4-C5-O6 -4°; O4-C5-O7-C8 178°; C5-O7-C8-S9 173°; O7-C8-S9-H15 73° | 0.104
5: C2-C3-O4-C5 177°; C3-O4-C5-O6 0°; O4-C5-O7-C8 179°; C5-O7-C8-S9 174°; O7-C8-S9-H15 73° | 0.111

## C#CCOC(=O)OCc1ccc(N)cc1

1: C2-C3-O4-C5 -81°; C3-O4-C5-O6 -3°; O4-C5-O7-C8 175°; C5-O7-C8-C9 -82°; O7-C8-C9-C10 -82° | 0.000
2: C2-C3-O4-C5 81°; C3-O4-C5-O6 4°; O4-C5-O7-C8 178°; C5-O7-C8-C9 -83°; O7-C8-C9-C10 97° | 0.001
3: C2-C3-O4-C5 -80°; C3-O4-C5-O6 -5°; O4-C5-O7-C8 -176°; C5-O7-C8-C9 82°; O7-C8-C9-C10 -98° | 0.002
4: C2-C3-O4-C5 180°; C3-O4-C5-O6 0°; O4-C5-O7-C8 -177°; C5-O7-C8-C9 83°; O7-C8-C9-C10 -100° | 0.003
5: C2-C3-O4-C5 -177°; C3-O4-C5-O6 0°; O4-C5-O7-C8 -179°; C5-O7-C8-C9 179°; O7-C8-C9-C10 -79° | 0.042

## C#CCOC(=O)OCc1ccc(OC)cc1

1: C2-C3-O4-C5 81°; C3-O4-C5-O6 3°; O4-C5-O7-C8 -175°; C5-O7-C8-C9 82°; O7-C8-C9-C10 -98° | 0.000
2: C2-C3-O4-C5 80°; C3-O4-C5-O6 3°; O4-C5-O7-C8 -175°; C5-O7-C8-C9 83°; O7-C8-C9-C10 -96° | 0.005
3: C2-C3-O4-C5 -180°; C3-O4-C5-O6 0°; O4-C5-O7-C8 -177°; C5-O7-C8-C9 84°; O7-C8-C9-C10 -97° | 0.006
4: C2-C3-O4-C5 -81°; C3-O4-C5-O6 -5°; O4-C5-O7-C8 -178°; C5-O7-C8-C9 83°; O7-C8-C9-C10 -97° | 0.006
5: C2-C3-O4-C5 -178°; C3-O4-C5-O6 0°; O4-C5-O7-C8 -176°; C5-O7-C8-C9 82°; O7-C8-C9-C10 -100° | 0.010

## C#CCOC(=O)OCc1ccncc1

1: C2-C3-O4-C5 -79°; C3-O4-C5-O6 -5°; O4-C5-O7-C8 -178°; C5-O7-C8-C9 82°; O7-C8-C9-C10 80° | 0.000
2: C2-C3-O4-C5 81°; C3-O4-C5-O6 3°; O4-C5-O7-C8 -175°; C5-O7-C8-C9 82°; O7-C8-C9-C10 -100° | 0.001
3: C2-C3-O4-C5 179°; C3-O4-C5-O6 0°; O4-C5-O7-C8 177°; C5-O7-C8-C9 -82°; O7-C8-C9-C10 -76° | 0.008
4: C2-C3-O4-C5 -78°; C3-O4-C5-O6 -4°; O4-C5-O7-C8 179°; C5-O7-C8-C9 180°; O7-C8-C9-C10 22° | 0.018
5: C2-C3-O4-C5 -180°; C3-O4-C5-O6 0°; O4-C5-O7-C8 180°; C5-O7-C8-C9 -177°; O7-C8-C9-C10 6° | 0.021

## C=C(C)COC(=O)OCC(C)(C)C

1: C1-C2-C4-O5 -124°; C2-C4-O5-C6 -177°; C4-O5-C6-O7 0°; O5-C6-O8-C9 179°; C6-O8-C9-C10 -179° | 0.000
2: C1-C2-C4-O5 -4°; C2-C4-O5-C6 -88°; C4-O5-C6-O7 -6°; O5-C6-O8-C9 178°; C6-O8-C9-C10 178° | 0.003
3: C1-C2-C4-O5 118°; C2-C4-O5-C6 -87°; C4-O5-C6-O7 -5°; O5-C6-O8-C9 178°; C6-O8-C9-C10 178° | 0.005
4: C1-C2-C4-O5 3°; C2-C4-O5-C6 -176°; C4-O5-C6-O7 1°; O5-C6-O8-C9 -180°; C6-O8-C9-C10 -173° | 0.011
5: C1-C2-C4-O5 124°; C2-C4-O5-C6 177°; C4-O5-C6-O7 0°; O5-C6-O8-C9 178°; C6-O8-C9-C10 -105° | 0.012

## C=C(C)COC(=O)OCC(C)=O

1: C1-C2-C4-O5 -124°; C2-C4-O5-C6 -174°; C4-O5-C6-O7 -2°; O5-C6-O8-C9 -174°; C6-O8-C9-C10 72° | 0.000
2: C1-C2-C4-O5 124°; C2-C4-O5-C6 -81°; C4-O5-C6-O7 -7°; O5-C6-O8-C9 -173°; C6-O8-C9-C10 71° | 0.003
3: C1-C2-C4-O5 -123°; C2-C4-O5-C6 -175°; C4-O5-C6-O7 0°; O5-C6-O8-C9 -179°; C6-O8-C9-C10 -81° | 0.006
4: C1-C2-C4-O5 -124°; C2-C4-O5-C6 -175°; C4-O5-C6-O7 1°; O5-C6-O8-C9 174°; C6-O8-C9-C10 -71° | 0.008
5: C1-C2-C4-O5 -118°; C2-C4-O5-C6 87°; C4-O5-C6-O7 4°; O5-C6-O8-C9 -174°; C6-O8-C9-C10 71° | 0.011